Geometry, computed (gas phase, Å, at the energy minimum)

**CN(C)[C@@H]1CCC[C@H](CC2CC2)N[C@H]2COCC[C@@H]21, C16H30N2O**

49
CN(C)[C@@H]1CCC[C@H](CC2CC2)N[C@H]2COCC[C@@H]21
C 3.8804 -0.1903 -1.8940
N 3.3009 0.6840 -0.8812
C 4.1563 0.5843 0.2948
C 1.9176 0.2773 -0.5810
C 0.9948 0.4690 -1.7967
C 0.0436 -0.7023 -2.0968
C -1.3241 -0.6880 -1.4071
C -1.4033 -1.2308 0.0297
C -2.7862 -0.9638 0.6254
C -3.9248 -1.5571 -0.1620
C -5.1447 -2.0440 0.5636
C -4.1879 -3.0329 -0.0486
N -0.3787 -0.7539 0.9623
C -0.0980 0.6755 0.9307
C -0.5061 1.3328 2.2458
O -0.3468 2.7381 2.1941
C 1.0008 3.0960 1.9467
C 1.5155 2.5136 0.6405
C 1.3752 0.9918 0.6666
H 3.9162 -1.2381 -1.5533
H 3.3199 -0.1564 -2.8227
H 4.8971 0.1349 -2.1053
H 5.1838 0.7853 -0.0022
H 4.1228 -0.4213 0.7452
H 3.8808 1.3092 1.0543
H 1.9449 -0.8056 -0.3538
H 0.4144 1.3862 -1.6806
H 1.6124 0.6375 -2.6748
H 0.5544 -1.6486 -1.8897
H -0.1470 -0.6963 -3.1716
H -1.7295 0.3282 -1.4455
H -2.0082 -1.2968 -2.0016
H -1.2699 -2.3158 -0.0220
H -2.7962 -1.3747 1.6374
H -2.9283 0.1176 0.7221
H -4.1086 -1.1200 -1.1341
H -6.1063 -1.9155 0.0907
H -5.1504 -1.9546 1.6400
H -3.5557 -3.5949 0.6239
H -4.5090 -3.5707 -0.9274
H 0.4703 -1.2803 0.8284
H -0.6953 1.1560 0.1510
H -1.5567 1.1417 2.4536
H 0.0913 0.9056 3.0622
H 1.6292 2.7471 2.7782
H 1.0268 4.1836 1.9326
H 0.9342 2.9267 -0.1868
H 2.5511 2.8145 0.4825
H 1.9268 0.6162 1.5369

Rotational constants (GHz): 0.574, 0.227, 0.178

**CN(C)[C@@H]1CCC[C@H](COC(F)(F)F)C1, C10H18F3NO**

33
CN(C)[C@@H]1CCC[C@H](COC(F)(F)F)C1
C -0.5939 1.4268 2.6531
N -1.4904 0.4605 2.0438
C -2.6429 1.1397 1.4817
C -0.8476 -0.4327 1.0781
C 0.0351 -1.4617 1.7750
C 0.5722 -2.4779 0.7725
C 1.3405 -1.7944 -0.3531
C 0.4771 -0.7444 -1.0480
C 1.2760 -0.0673 -2.1375
O 0.3757 0.7738 -2.8868
C 0.9622 1.6523 -3.7002
F 1.7975 1.0740 -4.5737
F 0.0241 2.2868 -4.3812
F 1.6844 2.5670 -3.0377
C -0.0607 0.2650 -0.0365
H 0.2847 0.9299 3.0581
H -0.2609 2.2092 1.9558
H -1.1115 1.9151 3.4778
H -3.1561 1.6853 2.2726
H -3.3349 0.4081 1.0670
H -2.3846 1.8607 0.6920
H -1.6679 -0.9850 0.6055
H 0.8784 -0.9612 2.2590
H -0.5437 -1.9526 2.5573
H -0.2648 -3.0369 0.3440
H 1.2117 -3.2041 1.2753
H 2.2306 -1.3073 0.0603
H 1.6886 -2.5334 -1.0780
H -0.3689 -1.2512 -1.5250
H 1.7165 -0.7958 -2.8182
H 2.0680 0.5482 -1.7069
H 0.7886 0.8021 0.3996
H -0.6832 1.0016 -0.5458

Rotational constants (GHz): 0.918, 0.288, 0.242

**CN(C)[C@@H]1CCC[C@@H](F)[C@H]1OCc1ccc(C#N)nc1, C15H20FN3O**

40
CN(C)[C@@H]1CCC[C@@H](F)[C@H]1OCc1ccc(C#N)nc1
C -2.1077 0.5567 -2.8085
N -0.9433 0.7487 -1.9562
C 0.1593 -0.0410 -2.4895
C -1.2274 0.3908 -0.5634
C -2.4562 1.1141 -0.0097
C -2.2590 2.6267 0.0047
C -1.0316 3.0005 0.8365
C 0.1772 2.2531 0.3272
F 1.2859 2.5546 1.1287
C -0.0345 0.7491 0.3343
O -0.3432 0.2712 1.6389
C 0.7870 -0.1567 2.3800
C 1.4195 -1.3870 1.7812
C 2.7846 -1.4782 1.5520
C 3.3023 -2.6361 0.9847
C 2.4153 -3.6567 0.6623
C 2.9174 -4.8675 0.0589
N 3.3621 -5.8191 -0.4269
N 1.0932 -3.5955 0.8701
C 0.6247 -2.4793 1.4196
H -2.5130 -0.4648 -2.7417
H -1.8189 0.7406 -3.8411
H -2.8963 1.2593 -2.5542
H -0.0159 -1.1231 -2.3876
H 1.0960 0.2028 -1.9947
H 0.2798 0.1883 -3.5460
H -1.3849 -0.6981 -0.4764
H -3.3488 0.8386 -0.5682
H -2.6039 0.7584 1.0105
H -3.1421 3.1143 0.4175
H -2.1326 2.9931 -1.0159
H -1.1898 2.7259 1.8804
H -0.8369 4.0717 0.7938
H 0.4246 2.5628 -0.6887
H 0.8757 0.2597 -0.0154
H 1.5273 0.6398 2.4632
H 0.4066 -0.3793 3.3765
H 3.4364 -0.6520 1.8034
H 4.3572 -2.7495 0.7846
H -0.4461 -2.4371 1.5747

Rotational constants (GHz): 0.584, 0.198, 0.170

**CN(C)[C@@H]1CCC[C@H](F)[C@@H]1OCc1ccc(C#N)nc1, C15H20FN3O**

40
CN(C)[C@@H]1CCC[C@H](F)[C@@H]1OCc1ccc(C#N)nc1
C -1.1610 2.1246 -0.8209
N -1.7198 1.3462 0.2763
C -3.0246 1.8975 0.6127
C -1.7841 -0.0763 -0.0734
C -2.6016 -0.9060 0.9159
C -2.6498 -2.3751 0.4974
C -1.2591 -2.9745 0.3116
C -0.4874 -2.1161 -0.6587
F 0.7912 -2.6349 -0.8466
C -0.3735 -0.6834 -0.1698
O 0.2749 -0.7278 1.0909
C 1.0369 0.4202 1.4184
C 2.2360 0.6045 0.5242
C 2.9685 -0.4789 0.0494
C 4.0739 -0.2394 -0.7518
C 4.4041 1.0829 -1.0425
C 5.5511 1.3600 -1.8739
N 6.4779 1.5384 -2.5437
N 3.7149 2.1407 -0.6043
C 2.6526 1.8836 0.1576
H -1.1365 3.1751 -0.5372
H -0.1410 1.8204 -1.0441
H -1.7570 2.0300 -1.7417
H -3.4026 1.4674 1.5350
H -3.7674 1.7361 -0.1844
H -2.9193 2.9700 0.7634
H -2.2524 -0.1838 -1.0720
H -2.1546 -0.8071 1.9067
H -3.6213 -0.5309 0.9699
H -3.2058 -2.4590 -0.4410
H -3.2040 -2.9484 1.2398
H -1.3195 -3.9924 -0.0717
H -0.7200 -2.9960 1.2585
H -0.9693 -2.1150 -1.6396
H 0.2431 -0.1363 -0.8868
H 0.4119 1.3141 1.4039
H 1.3696 0.2524 2.4431
H 2.6578 -1.4869 0.2839
H 4.6710 -1.0457 -1.1506
H 2.0959 2.7501 0.4962

Rotational constants (GHz): 0.619, 0.196, 0.164

**CN(C)[C@@H]1CCC[C@@H](NC(=O)Nc2c(F)n[nH]c2O)CC1, C13H22FN5O2**

43
CN(C)[C@@H]1CCC[C@@H](NC(=O)Nc2c(F)n[nH]c2O)CC1
C -1.5084 3.5584 -2.2984
N -2.2879 2.3526 -2.5086
C -3.6696 2.7015 -2.7779
C -2.1646 1.3534 -1.4395
C -2.4409 1.8916 -0.0185
C -1.2270 2.3081 0.8159
C -0.5708 1.1520 1.5661
C 0.2176 0.1755 0.7041
N 0.7092 -0.8799 1.5839
C 1.7748 -1.6460 1.2282
O 2.4520 -1.4006 0.2271
N 2.0620 -2.6755 2.0734
C 3.0560 -3.6376 1.8359
C 3.0939 -4.9339 2.3739
F 2.1728 -5.4301 3.1920
N 4.1453 -5.6334 2.0394
N 4.8220 -4.7755 1.2280
C 4.2199 -3.5775 1.0896
O 4.7631 -2.6273 0.3359
C -0.5498 -0.4042 -0.4841
C -0.8336 0.6219 -1.5819
H -1.5697 4.1754 -3.1938
H -1.8644 4.1636 -1.4505
H -0.4611 3.3161 -2.1322
H -4.2427 1.8000 -2.9888
H -4.1576 3.2366 -1.9485
H -3.7109 3.3469 -3.6545
H -2.9461 0.6201 -1.6564
H -3.1248 2.7378 -0.1072
H -2.9907 1.1340 0.5457
H -0.4848 2.8208 0.2008
H -1.5556 3.0359 1.5597
H -1.3557 0.5992 2.0969
H 0.1065 1.5437 2.3271
H 1.1033 0.6777 0.3118
H 0.0527 -1.2625 2.2428
H 1.5348 -2.7739 2.9222
H 5.6735 -5.0677 0.7891
H 4.0239 -2.0013 0.1505
H 0.0656 -1.2033 -0.8965
H -1.4799 -0.8638 -0.1323
H -0.8435 0.1336 -2.5555
H -0.0088 1.3376 -1.6149

Rotational constants (GHz): 0.858, 0.101, 0.098